**Conformers, computed (isolated molecules, atoms numbered as in the SMILES, hydrogens last, ±0.1 kcal/mol)**

COc1cc(N(C=O)[C@@H]2CCC[C@@H]3C[C@@H](Cl)C[C@H]32)co1:

conformer	shape	relative energy (kcal/mol)
1	C1-O2-C3-C4 0°; C4-C5-N6-C7 -39°; C5-N6-C7-O8 -4°; C5-N6-C9-C10 81°; N6 on C9 equatorial; C14 on C13 equatorial; C17 on C18 equatorial	0.00
2	C1-O2-C3-C4 0°; C4-C5-N6-C7 174°; C5-N6-C7-O8 0°; C5-N6-C9-C10 71°; N6 on C9 equatorial; C14 on C13 equatorial; C17 on C18 equatorial	0.01
3	C1-O2-C3-C4 0°; C4-C5-N6-C7 173°; C5-N6-C7-O8 3°; C5-N6-C9-C10 -126°; N6 on C9 equatorial; C14 on C13 equatorial; C17 on C18 equatorial	0.19
4	C1-O2-C3-C4 0°; C4-C5-N6-C7 10°; C5-N6-C7-O8 -4°; C5-N6-C9-C10 -86°; N6 on C9 equatorial; C14 on C13 equatorial; C17 on C18 equatorial	0.20
5	C1-O2-C3-C4 -179°; C4-C5-N6-C7 177°; C5-N6-C7-O8 -1°; C5-N6-C9-C10 69°; N6 on C9 equatorial; C14 on C13 equatorial; C17 on C18 equatorial	0.67

COc1cc(N(C=O)[C@@H]2CCC[C@@H]3C[C@H](Cl)C[C@@H]32)co1:

conformer	shape	relative energy (kcal/mol)
1	C1-O2-C3-C4 0°; C4-C5-N6-C7 129°; C5-N6-C7-O8 177°; C5-N6-C9-C10 -126°; N6 on C9 equatorial; C14 on C13 equatorial; C17 on C18 axial	0.00
2	C1-O2-C3-C4 -1°; C4-C5-N6-C7 -29°; C5-N6-C7-O8 -176°; C5-N6-C9-C10 -137°; N6 on C9 equatorial; C14 on C13 equatorial; C17 on C18 axial	0.20
3	C1-O2-C3-C4 -172°; C4-C5-N6-C7 -26°; C5-N6-C7-O8 -176°; C5-N6-C9-C10 -138°; N6 on C9 equatorial; C14 on C13 equatorial; C17 on C18 axial	1.37
4	C1-O2-C3-C4 -1°; C4-C5-N6-C7 41°; C5-N6-C7-O8 5°; C5-N6-C9-C10 30°; N6 on C9 equatorial; C14 on C13 equatorial; C17 on C18 axial	1.64
5	C1-O2-C3-C4 0°; C4-C5-N6-C7 -174°; C5-N6-C7-O8 0°; C5-N6-C9-C10 51°; N6 on C9 equatorial; C14 on C13 equatorial; C17 on C18 axial	1.76

COc1cc(N(N)/C=C\CCO)cc(S(C)(=O)=O)c1:

conformer	shape	relative energy (kcal/mol)
1	C1-O2-C3-C4 1°; C4-C5-N6-N7 18°; C5-N6-N7-H24 87°; C5-N6-C8-C9 111°; C8-C9-C10-C11 89°; hydrogen bond N7-H···O12 2.21 Å	0.00
2	C1-O2-C3-C4 1°; C4-C5-N6-N7 25°; C5-N6-N7-H24 99°; C5-N6-C8-C9 66°; C8-C9-C10-C11 145°	0.43
3	C1-O2-C3-C4 179°; C4-C5-N6-N7 178°; C5-N6-N7-H24 -64°; C5-N6-C8-C9 158°; C8-C9-C10-C11 103°	1.53
4	C1-O2-C3-C4 179°; C4-C5-N6-N7 6°; C5-N6-N7-H24 109°; C5-N6-C8-C9 153°; C8-C9-C10-C11 110°	2.04
5	C1-O2-C3-C4 0°; C4-C5-N6-N7 -177°; C5-N6-N7-H24 63°; C5-N6-C8-C9 -158°; C8-C9-C10-C11 -103°	2.17

COc1cc(N)c(OCO)cc1/C=C/OCCc1conn1:

conformer	shape	relative energy (kcal/mol)
1	C1-O2-C3-C4 -1°; C4-C5-N6-H27 -33°; C5-C7-O8-C9 160°; C7-O8-C9-O10 78°; O8-C9-O10-H31 63°	0.00
2	C1-O2-C3-C4 -1°; C4-C5-N6-H27 -33°; C5-C7-O8-C9 161°; C7-O8-C9-O10 77°; O8-C9-O10-H31 64°	0.12
3	C1-O2-C3-C4 0°; C4-C5-N6-H27 -153°; C5-C7-O8-C9 -81°; C7-O8-C9-O10 97°; O8-C9-O10-H31 72°; hydrogen bond N6-H···O10 2.07 Å	0.47
4	C1-O2-C3-C4 2°; C4-C5-N6-H27 -156°; C5-C7-O8-C9 89°; C7-O8-C9-O10 70°; O8-C9-O10-H31 -76°	1.02
5	C1-O2-C3-C4 4°; C4-C5-N6-H27 -31°; C5-C7-O8-C9 173°; C7-O8-C9-O10 -175°; O8-C9-O10-H31 64°	1.53

COc1cc(N)c(OCO)cc1/C=C\OCCc1conn1:

conformer	shape	relative energy (kcal/mol)
1	C1-O2-C3-C4 -2°; C4-C5-N6-H27 -31°; C5-C7-O8-C9 165°; C7-O8-C9-O10 76°; O8-C9-O10-H31 66°	0.00
2	C1-O2-C3-C4 -1°; C4-C5-N6-H27 32°; C5-C7-O8-C9 -177°; C7-O8-C9-O10 -73°; O8-C9-O10-H31 -69°	0.40
3	C1-O2-C3-C4 4°; C4-C5-N6-H27 30°; C5-C7-O8-C9 174°; C7-O8-C9-O10 -162°; O8-C9-O10-H31 79°	2.09
4	C1-O2-C3-C4 -1°; C4-C5-N6-H27 -32°; C5-C7-O8-C9 -169°; C7-O8-C9-O10 -75°; O8-C9-O10-H31 -60°	2.72
5	C1-O2-C3-C4 88°; C4-C5-N6-H27 -155°; C5-C7-O8-C9 99°; C7-O8-C9-O10 78°; O8-C9-O10-H31 64°	5.81

COc1cc(N)cc(CN)c1OC:

conformer	shape	relative energy (kcal/mol)
1	C1-O2-C3-C4 1°; C4-C5-N6-H18 -158°; C7-C8-C9-N10 -110°; C8-C9-N10-H23 -58°; C8-C11-O12-C13 108°	0.00
2	C1-O2-C3-C4 1°; C4-C5-N6-H18 -30°; C7-C8-C9-N10 111°; C8-C9-N10-H23 -52°; C8-C11-O12-C13 118°	0.95
3	C1-O2-C3-C4 112°; C4-C5-N6-H18 28°; C7-C8-C9-N10 -111°; C8-C9-N10-H23 56°; C8-C11-O12-C13 108°	1.08
4	C1-O2-C3-C4 0°; C4-C5-N6-H18 -158°; C7-C8-C9-N10 97°; C8-C9-N10-H23 -61°; C8-C11-O12-C13 104°	1.28
5	C1-O2-C3-C4 -2°; C4-C5-N6-H18 158°; C7-C8-C9-N10 -15°; C8-C9-N10-H23 174°; C8-C11-O12-C13 -108°	1.41